Computed proton affinities (isolated molecules, 298.15 K, from a machine-learned potential, ±2 kJ/mol)

NS(=O)(=O)C(O)COC(=O)C1CC1:

ion formed: atom | proton affinity (kJ/mol)
- NS(=O)(=O)C(O)COC(=[OH+])C1CC1: O | 865
- NS(=O)(=[OH+])C(O)COC(=O)C1CC1: O | 818
- NS(=O)(=O)C(O)C[OH+]C(=O)C1CC1: O | 800

COC=CC1CC1:

- C[OH+]C=CC1CC1: O | 802